**Bond dissociation enthalpies of CC(=O)NCC(S)=C=O, computed (isolated molecules, 298.15 K, machine-learned potential, ±0.5 kcal/mol)**

| bond | radicals formed | bond dissociation enthalpy (kcal/mol) |
| --- | --- | --- |
| C-C | [CH3] + O=[C]NCC(S)=C=O | 88.9 |
| C-N | C[C]=O + [NH]CC(S)=C=O | 97.7 |
| C-N | CC([NH])=O + [CH2]C(S)=C=O | 86.2 |
| C-C | [CH2]NC(C)=O + O=C=[C]S | 74.4 |
| C-S | CC(=O)NC[C]=C=O + [SH] | 76.9 |
| C-H | [CH2]C(=O)NCC(S)=C=O + [H] | 100.2 |
| N-H | CC(=O)[N]CC(S)=C=O + [H] | 108.5 |
| C-H | CC(=O)N[CH]C(S)=C=O + [H] | 87.4 |
| S-H | CC(=O)NCC([S])=C=O + [H] | 70.8 |